## Geometry and vibrations, computed (gas phase, Å, at the energy minimum)

### NC(=O)C(=O)c1cnncn1, C5H4N4O2

Frequencies (harmonic, cm-1): 45, 50, 112, 187, 264, 333, 335, 355, 380, 426, 505, 599, 622, 650, 670, 774, 792, 837, 936, 987, 1007, 1047, 1061, 1101, 1114, 1267, 1279, 1336, 1404, 1478, 1552, 1585, 1605, 1756, 1780, 3212, 3242, 3599, 3741
Zero-point energy: 62.9 kcal/mol
Entropy at 298.15 K (vibrations below 60 cm^-1 counted as 60): 401.9 J/(mol K)
Rotational constants (GHz): 2.735, 0.758, 0.613

15
NC(=O)C(=O)c1cnncn1
O -1.8586 -0.8165 -0.5975
H -3.3230 0.3445 0.6614
N -2.7251 0.9749 1.1647
H 1.2954 0.2429 1.5340
C -1.0080 -0.1434 -0.0681
C 2.0094 -1.0148 -1.8372
N 2.7460 -0.4036 0.2341
O -0.5758 1.6847 1.4400
C 0.4501 -0.3414 -0.3802
N 3.0217 -0.8473 -0.9872
C -1.4023 0.9475 0.9385
H -3.1043 1.6755 1.7735
N 0.7167 -0.7952 -1.5977
C 1.4789 -0.1363 0.5422
H 2.2790 -1.3715 -2.8207

### NC(=O)[C@@](Br)(c1nnsc1C(F)(F)F)N1COCc2nncnc21, C10H7BrF3N7O2S

Frequencies (harmonic, cm-1): 35, 39, 49, 70, 78, 88, 101, 114, 128, 142, 150, 170, 196, 201, 247, 252, 261, 301, 343, 350, 376, 389, 409, 422, 432, 444, 456, 492, 528, 554, 567, 593, 605, 621, 626, 662, 663, 694, 744, 748, 759, 782, 803, 809, 866, 907, 920, 974, 988, 1027, 1042, 1048, 1080, 1086, 1133, 1150, 1159, 1187, 1200, 1217, 1230, 1255, 1259, 1279, 1313, 1323, 1344, 1364, 1382, 1386, 1392, 1435, 1489, 1500, 1529, 1543, 1595, 1605, 1624, 1775, 3021, 3029, 3141, 3189, 3203, 3527, 3695
Zero-point energy: 122.8 kcal/mol
Entropy at 298.15 K (vibrations below 60 cm^-1 counted as 60): 624.2 J/(mol K)
Rotational constants (GHz): 0.244, 0.205, 0.178

31
NC(=O)[C@@](Br)(c1nnsc1C(F)(F)F)N1COCc2nncnc21
F 1.3209 -2.1638 -0.9575
S 2.4004 0.3938 -3.1806
C 0.8925 -1.6681 -2.1157
H -2.5673 -0.5134 1.0495
N -0.7351 -0.3025 0.0272
H -0.0048 3.4197 -1.0759
N 2.0386 1.9785 -2.8668
C 0.1297 -1.2439 2.0797
H -1.7537 -1.8911 2.8556
C -1.9553 -1.0710 0.3341
C 2.0670 0.4767 2.0087
N 2.0548 -0.3956 2.9974
C -0.7410 0.8863 -0.7993
F 1.5709 -2.2993 -3.0852
N 1.0401 -1.2825 3.0217
H -0.8742 4.1121 0.2796
C 0.2022 -0.2939 1.0307
H -0.6518 -3.2043 2.3963
C 0.4829 0.8993 -1.6832
C -1.0095 -2.2165 2.1219
Br -2.2592 0.8781 -2.0554
F -0.3895 -1.9832 -2.2600
O -1.5944 -2.3201 0.8346
N 1.0178 2.0848 -2.0854
O -1.6775 1.9173 1.1280
N 1.1847 0.5863 1.0018
C 1.1332 -0.1889 -2.2262
N -0.6657 3.3338 -0.3194
H 2.8837 1.1848 2.0168
H -2.4972 -1.2383 -0.5870
C -1.0433 2.1249 0.1140